Geometry and vibrations (calculated, isolated molecules, Å, at the energy minimum):

CC#CC(=O)CC(=O)P(C)C, C8H11O2P:

Frequencies (harmonic, cm-1): 17, 22, 41, 60, 96, 116, 139, 154, 179, 199, 222, 253, 302, 337, 370, 393, 428, 547, 566, 582, 680, 697, 743, 771, 837, 883, 920, 948, 978, 1012, 1051, 1058, 1078, 1170, 1260, 1292, 1319, 1334, 1417, 1456, 1466, 1467, 1479, 1486, 1487, 1489, 1704, 1730, 2293, 3033, 3043, 3054, 3064, 3122, 3130, 3132, 3134, 3135, 3138, 3148
Zero-point energy: 447 kJ/mol
Entropy at 298.15 K (vibrations below 60 cm^-1 counted as 60): 502.3 J/(mol K)
Rotational constants (GHz): 1.385, 0.568, 0.489

22
CC#CC(=O)CC(=O)P(C)C
C 3.0262 -2.0451 2.4407
C 1.6753 -1.6751 2.0441
C 0.5533 -1.3536 1.7310
C -0.7642 -0.9654 1.2752
O -1.5912 -0.4757 2.0157
C -1.0296 -1.1937 -0.1985
C -0.2252 -0.2374 -1.0789
O 0.4861 -0.6603 -1.9647
P -0.2918 1.5690 -0.6744
C -2.1084 1.8038 -0.5201
C 0.0366 2.2191 -2.3519
H 3.1810 -1.8590 3.5010
H 3.7524 -1.4646 1.8750
H 3.2041 -3.0998 2.2407
H -2.0936 -1.0353 -0.3723
H -0.7439 -2.2058 -0.4810
H -2.4603 1.3287 0.3940
H -2.6547 1.4095 -1.3768
H -2.3036 2.8725 -0.4418
H -0.0245 3.3059 -2.3262
H 1.0436 1.9325 -2.6454
H -0.6679 1.8296 -3.0853

C#C[C@@H]1CO[C@H](C#C)C1, C8H8O:

Frequencies (harmonic, cm-1): 15, 132, 150, 181, 222, 292, 442, 488, 524, 544, 557, 641, 649, 652, 675, 736, 814, 878, 949, 978, 1025, 1063, 1084, 1103, 1118, 1207, 1251, 1295, 1303, 1324, 1340, 1368, 1398, 1504, 1521, 2170, 2177, 3021, 3071, 3092, 3098, 3141, 3150, 3463, 3465
Zero-point energy: 355 kJ/mol
Entropy at 298.15 K (vibrations below 60 cm^-1 counted as 60): 381.2 J/(mol K)
Rotational constants (GHz): 3.122, 1.082, 0.965

17
C#C[C@@H]1CO[C@H](C#C)C1
C -3.1021 0.3062 -1.0435
C -1.9290 0.5511 -0.9146
C -0.5054 0.8205 -0.7675
C 0.3957 -0.2693 -1.3506
O 1.6515 -0.0164 -0.7491
C 1.3901 0.2300 0.6310
C 1.4521 -1.0142 1.4080
C 1.4831 -2.0384 2.0427
C -0.0170 0.8777 0.6946
H -4.1363 0.0975 -1.1585
H -0.2641 1.7587 -1.2673
H 0.5178 -0.2083 -2.4278
H 0.0199 -1.2603 -1.0766
H 2.1688 0.9059 0.9776
H 1.5216 -2.9429 2.5970
H -0.6753 0.3039 1.3407
H 0.0287 1.8983 1.0640

Cc1ccc(C[C@@H](S)C=O)cc1, C10H12OS:

Frequencies (harmonic, cm-1): 19, 32, 63, 67, 117, 162, 213, 236, 283, 306, 317, 353, 384, 415, 489, 530, 631, 652, 712, 737, 766, 829, 848, 856, 879, 898, 960, 970, 989, 1009, 1039, 1042, 1065, 1111, 1133, 1202, 1204, 1225, 1233, 1246, 1323, 1329, 1346, 1372, 1413, 1418, 1445, 1483, 1496, 1503, 1555, 1623, 1665, 1770, 2693, 2960, 3039, 3060, 3066, 3105, 3114, 3127, 3159, 3171, 3179, 3196
Zero-point energy: 507 kJ/mol
Entropy at 298.15 K (vibrations below 60 cm^-1 counted as 60): 468.9 J/(mol K)
Rotational constants (GHz): 2.011, 0.390, 0.349

24
Cc1ccc(C[C@@H](S)C=O)cc1
C -1.7916 -2.3603 2.5898
C -1.0595 -1.6526 1.4848
C 0.3327 -1.6567 1.4246
C 1.0053 -0.9731 0.4180
C 0.3062 -0.2659 -0.5590
C 1.0551 0.4966 -1.6214
C 1.4613 1.8821 -1.1322
S 2.6723 2.7227 -2.2058
C 0.3096 2.8536 -1.0144
O -0.7397 2.7169 -1.5942
C -1.0871 -0.2642 -0.5040
C -1.7566 -0.9505 0.5019
H -1.1718 -3.1330 3.0407
H -2.0735 -1.6592 3.3762
H -2.7046 -2.8253 2.2214
H 0.8962 -2.2058 2.1681
H 2.0880 -1.0009 0.3841
H 1.9585 -0.0435 -1.9024
H 0.4408 0.6107 -2.5144
H 1.9678 1.8215 -0.1665
H 1.8651 2.7985 -3.2718
H 0.5105 3.7442 -0.3969
H -1.6457 0.2848 -1.2496
H -2.8391 -0.9407 0.5228

CC(=O)O/C=C(/C)c1ccncc1, C10H11NO2:

Frequencies (harmonic, cm-1): 22, 32, 73, 84, 101, 155, 204, 224, 269, 306, 333, 386, 393, 445, 527, 574, 594, 606, 649, 678, 757, 765, 835, 876, 883, 928, 982, 1000, 1004, 1010, 1041, 1066, 1071, 1095, 1114, 1126, 1158, 1247, 1250, 1253, 1283, 1359, 1392, 1412, 1423, 1444, 1480, 1487, 1490, 1506, 1535, 1592, 1645, 1713, 1822, 3037, 3066, 3101, 3131, 3141, 3171, 3174, 3186, 3210, 3227, 3234
Zero-point energy: 505 kJ/mol
Entropy at 298.15 K (vibrations below 60 cm^-1 counted as 60): 467.9 J/(mol K)
Rotational constants (GHz): 1.444, 0.465, 0.362

24
CC(=O)O/C=C(/C)c1ccncc1
C -3.7545 0.9121 -0.1573
C -2.5445 1.4625 -0.8434
O -2.5179 2.3848 -1.6085
O -1.4383 0.7487 -0.4781
C -0.2343 1.1463 -1.0167
C 0.9242 0.5729 -0.6710
C 2.1838 1.1360 -1.2704
C 1.0533 -0.5479 0.2811
C 0.0632 -1.5179 0.4643
C 0.2794 -2.5519 1.3639
N 1.3887 -2.6946 2.0949
C 2.3349 -1.7719 1.9132
C 2.2222 -0.7066 1.0293
H -4.6087 1.5433 -0.3724
H -3.9419 -0.0992 -0.5141
H -3.5784 0.8576 0.9144
H -0.3025 1.9689 -1.7114
H 1.9491 1.8712 -2.0369
H 2.7880 0.3476 -1.7193
H 2.7964 1.6290 -0.5151
H -0.8588 -1.4800 -0.0926
H -0.4800 -3.3107 1.5039
H 3.2349 -1.8911 2.5032
H 3.0417 -0.0092 0.9389